**Enthalpies of homolysis of CC(C)c1ccc(C(C)(C)C)c([N+](=O)[O-])c1 (computed, gas phase, 298.15 K, machine-learned potential, ±3 kJ/mol)**

{"bond": "C-H", "radicals_formed": "CC(C)c1[c]c([N+](=O)[O-])c(C(C)(C)C)cc1 + hydrogen atom, [H]", "enthalpy_of_homolysis_kj_per_mol": 477}
{"bond": "C-H", "radicals_formed": "CC(C)c1[c]cc(C(C)(C)C)c([N+](=O)[O-])c1 + hydrogen atom, [H]", "enthalpy_of_homolysis_kj_per_mol": 472}
{"bond": "C-H", "radicals_formed": "CC(C)c1c[c]c(C(C)(C)C)c([N+](=O)[O-])c1 + hydrogen atom, [H]", "enthalpy_of_homolysis_kj_per_mol": 462}
{"bond": "C-C", "radicals_formed": "isopropyl radical, C[CH]C + CC(C)(C)c1cc[c]cc1[N+](=O)[O-]", "enthalpy_of_homolysis_kj_per_mol": 429}
{"bond": "C-H", "radicals_formed": "[CH2]C(C)c1ccc(C(C)(C)C)c([N+](=O)[O-])c1 + hydrogen atom, [H]", "enthalpy_of_homolysis_kj_per_mol": 425}
{"bond": "C-H", "radicals_formed": "[CH2]C(C)(C)c1ccc(C(C)C)cc1[N+](=O)[O-] + hydrogen atom, [H]", "enthalpy_of_homolysis_kj_per_mol": 421}
{"bond": "C-C", "radicals_formed": "CC(C)c1cc[c]c([N+](=O)[O-])c1 + tert-butyl radical, C[C](C)C", "enthalpy_of_homolysis_kj_per_mol": 396}
{"bond": "C-H", "radicals_formed": "C[C](C)c1ccc(C(C)(C)C)c([N+](=O)[O-])c1 + hydrogen atom, [H]", "enthalpy_of_homolysis_kj_per_mol": 362}
{"bond": "C-C", "radicals_formed": "methyl radical, [CH3] + C[CH]c1ccc(C(C)(C)C)c([N+](=O)[O-])c1", "enthalpy_of_homolysis_kj_per_mol": 321}
{"bond": "C-C", "radicals_formed": "C[C](C)c1ccc(C(C)C)cc1[N+](=O)[O-] + methyl radical, [CH3]", "enthalpy_of_homolysis_kj_per_mol": 310}
{"bond": "C-N", "radicals_formed": "CC(C)c1c[c]c(C(C)(C)C)cc1 + O=[N+][O-]", "enthalpy_of_homolysis_kj_per_mol": 276}